# Bond strengths, calculated (isolated molecules, 298.15 K, some bonds left out, ±0.5 kcal/mol)

## [N-]=[N+]=NC(=O)COC(F)(F)F

bond: radicals formed; bond dissociation enthalpy (kcal/mol)
- C-F: [N-]=[N+]=NC(=O)CO[C](F)F + fluorine atom ([F]); 128.1
- C-O: [N-]=[N+]=NC(=O)C[O] + F[C](F)F; 103.7
- C-H: [N-]=[N+]=NC(=O)[CH]OC(F)(F)F + hydrogen atom ([H]); 91.2
- C-O: [CH2]C(=O)N=[N+]=[N-] + [O]C(F)(F)F; 88.5
- C-C: [N-]=[N+]=N[C]=O + [CH2]OC(F)(F)F; 85.3
- C-N: [N]=[N+]=[N-] + O=[C]COC(F)(F)F; 77.7

## CC(=O)NC(C)Br

- N-H: CC(=O)[N]C(C)Br + hydrogen atom ([H]); 107.1
- C-H: [CH2]C(=O)NC(C)Br + hydrogen atom ([H]); 98.2
- C-H: C[C](Br)NC(C)=O + hydrogen atom ([H]); 96.9
- C-N: CC([NH])=O + C[CH]Br; 95.7
- C-N: acetyl radical (C[C]=O) + CC([NH])Br; 95.6
- C-C: methyl radical ([CH3]) + CC(Br)N[C]=O; 89.6
- C-C: CC(=O)N[CH]Br + methyl radical ([CH3]); 87.7
- C-Br: C[CH]NC(C)=O + bromine atom ([Br]); 65.7

## CC(C)COC(=O)c1cccc([N+](=O)[O-])c1

- C-H: CC(C)COC(=O)c1[c]c([N+](=O)[O-])ccc1 + hydrogen atom ([H]); 116.5
- C-H: CC(C)COC(=O)c1cc[c]c([N+](=O)[O-])c1 + hydrogen atom ([H]); 115.7
- C-H: CC(C)COC(=O)c1[c]ccc([N+](=O)[O-])c1 + hydrogen atom ([H]); 114.8
- C-H: CC(C)COC(=O)c1c[c]cc([N+](=O)[O-])c1 + hydrogen atom ([H]); 113.8
- C-C: CC(C)CO[C]=O + O=[N+]([O-])c1c[c]ccc1; 107.6
- C-H: [CH2]C(C)COC(=O)c1cccc([N+](=O)[O-])c1 + hydrogen atom ([H]); 102.1
- C-O: CC(C)C[O] + O=[C]c1cccc([N+](=O)[O-])c1; 101.8
- C-H: CC(C)[CH]OC(=O)c1cccc([N+](=O)[O-])c1 + hydrogen atom ([H]); 98.5
- C-H: C[C](C)COC(=O)c1cccc([N+](=O)[O-])c1 + hydrogen atom ([H]); 97.2
- C-O: [CH2]C(C)C + [O]C(=O)c1cccc([N+](=O)[O-])c1; 92.2
- C-C: methyl radical ([CH3]) + C[CH]COC(=O)c1cccc([N+](=O)[O-])c1; 89.3
- C-C: isopropyl radical (C[CH]C) + [CH2]OC(=O)c1cccc([N+](=O)[O-])c1; 89.0
- C-N: CC(C)COC(=O)c1c[c]ccc1 + O=[N+][O-]; 73.1